## Calculated deprotonation enthalpy by substituent (isolated molecules, 298.15 K, ±2 kJ/mol)

substituent,molecule,product,deprotonation enthalpy (kJ/mol)
nitro,CN(C)CCC[N+](=O)[O-],CN(C)CC[CH-][N+](=O)[O-],1486
formyl,CN(C)CCCC=O,CN(C)CC[CH-]C=O,1520
acetyl,CC(=O)CCCN(C)C,CC(=O)[CH-]CCN(C)C,1533
methylsulfonyl,CN(C)CCCS(C)(=O)=O,CN(C)CC[CH-]S(C)(=O)=O,1542
carboxy,CN(C)CCCC(=O)O,CN(C)CC[CH-]C(=O)O,1542
methoxycarbonyl,COC(=O)CCCN(C)C,COC(=O)[CH-]CCN(C)C,1554
cyano,CN(C)CCCC#N,CN(C)CC[CH-]C#N,1568
carbamoyl,CN(C)CCCC(N)=O,CN(C)CC[CH-]C(N)=O,1571